Calculated isomers (gas phase, 298.15 K):

C7H12F3N3O (±0.2 kcal/mol)

| isomer | relative enthalpy (kcal/mol) |
| --- | --- |
| FC(F)(F)O[C@@H]1NC[C@@H]2NCC[C@@H]2N1 | 1.6 |
| FC(F)(F)O[C@@H]1NC[C@H]2NCC[C@H]2N1 | 0.0 |
| FC(F)(F)O[C@@H]1NC[C@@H]2NCC[C@H]2N1 | 1.0 |
| FC(F)(F)O[C@@H]1NC[C@H]2NCC[C@@H]2N1 | 5.0 |

C8H12O2S (±0.5 kcal/mol)

| isomer | relative enthalpy (kcal/mol) |
| --- | --- |
| O=C(/C=C(\O)S)CC1CCC1 | 7.0 |
| CS/C(O)=C/C(=O)CC1CC1 | 9.8 |
| C=C(C)CC(=O)/C=C(\O)SC | 0.0 |

C12H18N2 (±0.6 kcal/mol)

| isomer | relative enthalpy (kcal/mol) |
| --- | --- |
| C[C@@H](c1ccccn1)C1CCNCC1 | 0.0 |
| CN(C)[C@@H]1CNCCc2ccccc21 | 12.7 |
| C=Cc1cccc(CC(C)C)c1NN | 28.6 |

C13H18N2O3 (±0.3 kcal/mol)

| isomer | relative enthalpy (kcal/mol) |
| --- | --- |
| COc1cccc(C)c1O[C@@H]1CCN[C@H]1C(N)=O | 0.0 |
| COc1cccc(C)c1O[C@@H]1CCN[C@@H]1C(N)=O | 2.5 |